## Calculated effects of one substituent (isolated molecules, 298.15 K, machine-learned potential, ±0.5 kcal/mol)

### Bond dissociation enthalpy

substituent	molecule	product	bond dissociation enthalpy (kcal/mol)
tert-butyl	CC(C)(C)c1cccc(CO)c1	CC(C)(C)c1[c]ccc(CO)c1 + [H]	111.5
dimethylphosphoryl	CP(C)(=O)c1cccc(CO)c1	CP(C)(=O)c1[c]ccc(CO)c1 + [H]	111.7
methylthio	CSc1cccc(CO)c1	CSc1[c]ccc(CO)c1 + [H]	112.6
methyl	Cc1cccc(CO)c1	Cc1[c]ccc(CO)c1 + [H]	112.6
ethyl	CCc1cccc(CO)c1	CCc1[c]ccc(CO)c1 + [H]	112.7
2-hydroxyethyl	OCCc1cccc(CO)c1	OCCc1[c]ccc(CO)c1 + [H]	112.9
difluoromethyl	OCc1cccc(C(F)F)c1	OCc1cc[c]c(C(F)F)c1 + [H]	113.3
phosphono	O=P(O)(O)c1cccc(CO)c1	O=P(O)(O)c1[c]ccc(CO)c1 + [H]	113.5
mercapto	OCc1cccc(S)c1	OCc1cc[c]c(S)c1 + [H]	113.6
azidocarbonyl	[N-]=[N+]=NC(=O)c1cccc(CO)c1	[N-]=[N+]=NC(=O)c1[c]ccc(CO)c1 + [H]	113.8
methoxycarbonyl	COC(=O)c1cccc(CO)c1	COC(=O)c1[c]ccc(CO)c1 + [H]	113.9
acetoxy	CC(=O)Oc1cccc(CO)c1	CC(=O)Oc1[c]ccc(CO)c1 + [H]	114.1
bromo	OCc1cccc(Br)c1	OCc1cc[c]c(Br)c1 + [H]	114.3
trifluoromethyl	OCc1cccc(C(F)(F)F)c1	OCc1cc[c]c(C(F)(F)F)c1 + [H]	114.5
cyano	N#Cc1cccc(CO)c1	N#Cc1[c]ccc(CO)c1 + [H]	114.8
fluoro	OCc1cccc(F)c1	OCc1cc[c]c(F)c1 + [H]	115.4
nitro	O=[N+]([O-])c1cccc(CO)c1	O=[N+]([O-])c1[c]ccc(CO)c1 + [H]	115.8

substituent	molecule	product	bond dissociation enthalpy (kcal/mol)
bromo	CC(Br)CCC(F)(F)F	CC(Br)[CH]CC(F)(F)F + [H]	97.4
tert-butyl	CC(CCC(F)(F)F)C(C)(C)C	CC([CH]CC(F)(F)F)C(C)(C)C + [H]	98.0
methylsulfonyl	CC(CCC(F)(F)F)S(C)(=O)=O	CC([CH]CC(F)(F)F)S(C)(=O)=O + [H]	98.0
methylthio	CSC(C)CCC(F)(F)F	CSC(C)[CH]CC(F)(F)F + [H]	98.5
mercapto	CC(S)CCC(F)(F)F	CC(S)[CH]CC(F)(F)F + [H]	98.7
benzyl	CC(CCC(F)(F)F)Cc1ccccc1	CC([CH]CC(F)(F)F)Cc1ccccc1 + [H]	98.9
ethyl	CCC(C)CCC(F)(F)F	CCC(C)[CH]CC(F)(F)F + [H]	99.3
chloro	CC(Cl)CCC(F)(F)F	CC(Cl)[CH]CC(F)(F)F + [H]	99.3
dimethylamino	CC(CCC(F)(F)F)N(C)C	CC([CH]CC(F)(F)F)N(C)C + [H]	99.3
formyl	CC(C=O)CCC(F)(F)F	CC([CH]CC(F)(F)F)C=O + [H]	99.5
trifluoromethyl	CC(CCC(F)(F)F)C(F)(F)F	CC([CH]CC(F)(F)F)C(F)(F)F + [H]	99.6
isopropyl	CC(C)C(C)CCC(F)(F)F	CC(C)C(C)[CH]CC(F)(F)F + [H]	99.7
cyclopropyl	CC(CCC(F)(F)F)C1CC1	CC([CH]CC(F)(F)F)C1CC1 + [H]	99.7
acetyl	CC(=O)C(C)CCC(F)(F)F	CC(=O)C(C)[CH]CC(F)(F)F + [H]	99.8
phenyl	CC(CCC(F)(F)F)c1ccccc1	CC([CH]CC(F)(F)F)c1ccccc1 + [H]	99.8
H	CCCCC(F)(F)F	CC[CH]CC(F)(F)F + [H]	99.9
methyl	CC(C)CCC(F)(F)F	CC(C)[CH]CC(F)(F)F + [H]	99.9
vinyl	C=CC(C)CCC(F)(F)F	C=CC(C)[CH]CC(F)(F)F + [H]	99.9
aminomethyl	CC(CN)CCC(F)(F)F	CC([CH]CC(F)(F)F)CN + [H]	100.0
diazomethyl	CC(C=[N+]=[N-])CCC(F)(F)F	CC([CH]CC(F)(F)F)C=[N+]=[N-] + [H]	100.0
acetoxy	CC(=O)OC(C)CCC(F)(F)F	CC(=O)OC(C)[CH]CC(F)(F)F + [H]	100.1
hydroxymethyl	CC(CO)CCC(F)(F)F	CC([CH]CC(F)(F)F)CO + [H]	100.2
amino	CC(N)CCC(F)(F)F	CC(N)[CH]CC(F)(F)F + [H]	100.4
nitro	CC(CCC(F)(F)F)[N+](=O)[O-]	CC([CH]CC(F)(F)F)[N+](=O)[O-] + [H]	100.4
carbamoyl	CC(CCC(F)(F)F)C(N)=O	CC([CH]CC(F)(F)F)C(N)=O + [H]	100.5
hydroxy	CC(O)CCC(F)(F)F	CC(O)[CH]CC(F)(F)F + [H]	100.5
azidocarbonyl	CC(CCC(F)(F)F)C(=O)N=[N+]=[N-]	CC([CH]CC(F)(F)F)C(=O)N=[N+]=[N-] + [H]	100.6
acetamido	CC(=O)NC(C)CCC(F)(F)F	CC(=O)NC(C)[CH]CC(F)(F)F + [H]	100.6
methoxycarbonyl	COC(=O)C(C)CCC(F)(F)F	COC(=O)C(C)[CH]CC(F)(F)F + [H]	100.7
carboxy	CC(CCC(F)(F)F)C(=O)O	CC([CH]CC(F)(F)F)C(=O)O + [H]	100.8
methoxy	COC(C)CCC(F)(F)F	COC(C)[CH]CC(F)(F)F + [H]	100.8
cyano	CC(C#N)CCC(F)(F)F	CC(C#N)[CH]CC(F)(F)F + [H]	100.9
fluoro	CC(F)CCC(F)(F)F	CC(F)[CH]CC(F)(F)F + [H]	101.2
ethynyl	C#CC(C)CCC(F)(F)F	C#CC(C)[CH]CC(F)(F)F + [H]	101.3

### Proton affinity

substituent	molecule	product	proton affinity (kcal/mol)
cyano	N#Cc1ncccc1CN	N#Cc1[nH+]cccc1CN	214.4
nitro	NCc1cccnc1[N+](=O)[O-]	NCc1ccc[nH+]c1[N+](=O)[O-]	214.6
fluoro	NCc1cccnc1F	NCc1ccc[nH+]c1F	216.9
trifluoromethyl	NCc1cccnc1C(F)(F)F	NCc1ccc[nH+]c1C(F)(F)F	219.1
methylsulfonyl	CS(=O)(=O)c1ncccc1CN	CS(=O)(=O)c1[nH+]cccc1CN	220.4
chloro	NCc1cccnc1Cl	NCc1ccc[nH+]c1Cl	221.0
bromo	NCc1cccnc1Br	NCc1ccc[nH+]c1Br	221.7
formyl	NCc1cccnc1C=O	NCc1ccc[nH+]c1C=O	223.4
carboxy	NCc1cccnc1C(=O)O	NCc1ccc[nH+]c1C(=O)O	223.6
methoxy	COc1ncccc1CN	COc1[nH+]cccc1CN	224.0
acetyl	CC(=O)c1ncccc1CN	CC(=O)c1[nH+]cccc1CN	224.5
ethynyl	C#Cc1ncccc1CN	C#Cc1[nH+]cccc1CN	227.4
methylthio	CSc1ncccc1CN	CSc1[nH+]cccc1CN	227.6
acetoxy	CC(=O)Oc1ncccc1CN	CC(=O)Oc1[nH+]cccc1CN	228.0
carbamoyl	NCc1cccnc1C(N)=O	NCc1ccc[nH+]c1C(N)=O	228.2
H	3-aminomethylpyridine (NCc1cccnc1)	NCc1ccc[nH+]c1	228.4
mercapto	NCc1cccnc1S	NCc1ccc[nH+]c1S	228.8
methoxycarbonyl	COC(=O)c1ncccc1CN	COC(=O)c1[nH+]cccc1CN	229.6
vinyl	C=Cc1ncccc1CN	C=Cc1[nH+]cccc1CN	230.4
methyl	Cc1ncccc1CN	Cc1[nH+]cccc1CN	231.2
cyclopropyl	NCc1cccnc1C1CC1	NCc1ccc[nH+]c1C1CC1	231.3
hydroxymethyl	NCc1cccnc1CO	NCc1ccc[nH+]c1CO	232.5
isopropyl	CC(C)c1ncccc1CN	CC(C)c1[nH+]cccc1CN	232.7
amino	NCc1cccnc1N	NCc1ccc[nH+]c1N	232.7
ethyl	CCc1ncccc1CN	CCc1[nH+]cccc1CN	232.8
hydroxy	NCc1cccnc1O	NCc1ccc[nH+]c1O	233.3
dimethylamino	CN(C)c1ncccc1CN	CN(C)c1[nH+]cccc1CN	233.5
phenyl	NCc1cccnc1-c1ccccc1	NCc1ccc[nH+]c1-c1ccccc1	233.5
tert-butyl	CC(C)(C)c1ncccc1CN	CC(C)(C)c1[nH+]cccc1CN	234.5
benzyl	NCc1cccnc1Cc1ccccc1	NCc1ccc[nH+]c1Cc1ccccc1	235.3
aminomethyl	NCc1cccnc1CN	NCc1ccc[nH+]c1CN	238.2